# Calculated bond dissociation enthalpy by substituent (gas phase, 298.15 K, machine-learned potential, ±2 kJ/mol)

substituent,molecule,product,bond dissociation enthalpy (kJ/mol)
amino,Nc1cnccc1CO,Nc1cnc[c]c1CO + [H],471.5
methylsulfonyl,CS(=O)(=O)c1cnccc1CO,CS(=O)(=O)c1cnc[c]c1CO + [H],476.1
phenyl,OCc1ccncc1-c1ccccc1,OCc1[c]cncc1-c1ccccc1 + [H],472.9
acetoxy,CC(=O)Oc1cnccc1CO,CC(=O)Oc1cnc[c]c1CO + [H],475.2
dimethylamino,CN(C)c1cnccc1CO,CN(C)c1cnc[c]c1CO + [H],471.4
ethynyl,C#Cc1cnccc1CO,C#Cc1cnc[c]c1CO + [H],477.4
vinyl,C=Cc1cnccc1CO,C=Cc1cnc[c]c1CO + [H],472.4
formyl,O=Cc1cnccc1CO,O=Cc1cnc[c]c1CO + [H],475.8

substituent,molecule,product,bond dissociation enthalpy (kJ/mol)
carboxy,O=C(O)c1ccc(OS(=O)(=O)O)cc1,O=C(O)c1[c]cc(OS(=O)(=O)O)cc1 + [H],479.3
H,sulfooxybenzene (O=S(=O)(O)Oc1ccccc1),O=S(=O)(O)Oc1c[c]ccc1 + [H],474.0
hydroxymethyl,O=S(=O)(O)Oc1ccc(CO)cc1,O=S(=O)(O)Oc1c[c]c(CO)cc1 + [H],474.4
trifluoromethyl,O=S(=O)(O)Oc1ccc(C(F)(F)F)cc1,O=S(=O)(O)Oc1c[c]c(C(F)(F)F)cc1 + [H],480.0
acetoxy,CC(=O)Oc1ccc(OS(=O)(=O)O)cc1,CC(=O)Oc1[c]cc(OS(=O)(=O)O)cc1 + [H],477.7
ethynyl,C#Cc1ccc(OS(=O)(=O)O)cc1,C#Cc1[c]cc(OS(=O)(=O)O)cc1 + [H],479.3
tert-butyl,CC(C)(C)c1ccc(OS(=O)(=O)O)cc1,CC(C)(C)c1[c]cc(OS(=O)(=O)O)cc1 + [H],468.0
aminomethyl,NCc1ccc(OS(=O)(=O)O)cc1,NCc1[c]cc(OS(=O)(=O)O)cc1 + [H],473.0